Computed geometry (gas phase, Å, at the energy minimum)

13
C4H7NO
C -0.29 0.07 -0.14
H -1.14 1.48 1.26
H -3.43 1.39 0.32
H 2.58 0.01 -0.83
N 0.89 0.14 0.33
C 1.90 -0.67 -0.31
C -1.39 0.85 0.41
H -0.54 -0.58 -0.99
H 2.83 -0.84 1.36
C -2.62 0.80 -0.09
O 2.59 -1.44 0.65
H 1.48 -1.38 -1.03
H -2.85 0.17 -0.94
SMILES: C=C/C=N/CO